Bonds broken and formed (calculated, gas phase, 298.15 K, bond dissociation enthalpies in kJ/mol, ±2 kJ/mol)

COCOC(=O)C(N)C=O + [H][H] → C=O + COCOC(=O)CN: ΔH -4.9 kJ/mol
  broken: C-C in COCOC(=O)C(N)C=O 265.7, H-H in [H][H] 435.4
  formed: C-H in C=O 368.5, C-H in COCOC(=O)CN 337.5